Conformers (calculated, gas phase, atoms numbered as in the SMILES, hydrogens last, ±0.4 kJ/mol)

C=C[C@@H](CC(C)=O)OC/C=C/Br:

| conformer | shape | relative energy (kJ/mol) |
| --- | --- | --- |
| 1 | C1-C2-C3-C4 119°; C2-C3-C4-C5 -177°; C3-C4-C5-C6 -117°; C2-C3-O8-C9 76°; C3-O8-C9-C10 -175° | 0.0 |
| 2 | C1-C2-C3-C4 122°; C2-C3-C4-C5 -170°; C3-C4-C5-C6 -152°; C2-C3-O8-C9 80°; C3-O8-C9-C10 -174° | 0.4 |
| 3 | C1-C2-C3-C4 119°; C2-C3-C4-C5 -172°; C3-C4-C5-C6 -161°; C2-C3-O8-C9 106°; C3-O8-C9-C10 -64° | 1.5 |
| 4 | C1-C2-C3-C4 118°; C2-C3-C4-C5 178°; C3-C4-C5-C6 47°; C2-C3-O8-C9 68°; C3-O8-C9-C10 73° | 1.8 |
| 5 | C1-C2-C3-C4 -107°; C2-C3-C4-C5 -66°; C3-C4-C5-C6 173°; C2-C3-O8-C9 80°; C3-O8-C9-C10 75° | 2.8 |

C=C[C@@H](CC(C)=O)OC/C=C\Br:

| conformer | shape | relative energy (kJ/mol) |
| --- | --- | --- |
| 1 | C1-C2-C3-C4 124°; C2-C3-C4-C5 -178°; C3-C4-C5-C6 -126°; C2-C3-O8-C9 76°; C3-O8-C9-C10 70° | 0.0 |
| 2 | C1-C2-C3-C4 -108°; C2-C3-C4-C5 -177°; C3-C4-C5-C6 -118°; C2-C3-O8-C9 83°; C3-O8-C9-C10 73° | 2.9 |
| 3 | C1-C2-C3-C4 118°; C2-C3-C4-C5 -177°; C3-C4-C5-C6 -112°; C2-C3-O8-C9 73°; C3-O8-C9-C10 -179° | 5.5 |
| 4 | C1-C2-C3-C4 108°; C2-C3-C4-C5 -73°; C3-C4-C5-C6 159°; C2-C3-O8-C9 67°; C3-O8-C9-C10 176° | 7.9 |
| 5 | C1-C2-C3-C4 110°; C2-C3-C4-C5 -67°; C3-C4-C5-C6 126°; C2-C3-O8-C9 66°; C3-O8-C9-C10 177° | 9.2 |

C=C[C@@H](CC(C)=O)OC/C=C\CF:

| conformer | shape | relative energy (kJ/mol) |
| --- | --- | --- |
| 1 | C1-C2-C3-C4 121°; C2-C3-C4-C5 -175°; C3-C4-C5-C6 -139°; C2-C3-O8-C9 77°; C3-O8-C9-C10 175° | 0.0 |
| 2 | C1-C2-C3-C4 119°; C2-C3-C4-C5 -179°; C3-C4-C5-C6 -114°; C2-C3-O8-C9 73°; C3-O8-C9-C10 179° | 1.2 |
| 3 | C1-C2-C3-C4 -103°; C2-C3-C4-C5 -66°; C3-C4-C5-C6 169°; C2-C3-O8-C9 78°; C3-O8-C9-C10 -177° | 5.3 |
| 4 | C1-C2-C3-C4 -106°; C2-C3-C4-C5 -174°; C3-C4-C5-C6 59°; C2-C3-O8-C9 79°; C3-O8-C9-C10 80° | 6.9 |

C=C[C@@H](CC(C)=O)OC/C=C\Cl:

| conformer | shape | relative energy (kJ/mol) |
| --- | --- | --- |
| 1 | C1-C2-C3-C4 126°; C2-C3-C4-C5 -172°; C3-C4-C5-C6 -154°; C2-C3-O8-C9 76°; C3-O8-C9-C10 68° | 0.0 |
| 2 | C1-C2-C3-C4 119°; C2-C3-C4-C5 -179°; C3-C4-C5-C6 -115°; C2-C3-O8-C9 73°; C3-O8-C9-C10 178° | 4.8 |
| 3 | C1-C2-C3-C4 119°; C2-C3-C4-C5 -177°; C3-C4-C5-C6 -123°; C2-C3-O8-C9 73°; C3-O8-C9-C10 177° | 5.0 |
| 4 | C1-C2-C3-C4 109°; C2-C3-C4-C5 -74°; C3-C4-C5-C6 159°; C2-C3-O8-C9 68°; C3-O8-C9-C10 177° | 7.8 |
| 5 | C1-C2-C3-C4 -104°; C2-C3-C4-C5 -177°; C3-C4-C5-C6 50°; C2-C3-O8-C9 76°; C3-O8-C9-C10 80° | 9.1 |

C=C[C@@H](CC(C)=O)OC/C=C/N(C)C:

| conformer | shape | relative energy (kJ/mol) |
| --- | --- | --- |
| 1 | C1-C2-C3-C4 120°; C2-C3-C4-C5 -177°; C3-C4-C5-C6 -111°; C2-C3-O8-C9 85°; C3-O8-C9-C10 79° | 0.0 |
| 2 | C1-C2-C3-C4 112°; C2-C3-C4-C5 -180°; C3-C4-C5-C6 -126°; C2-C3-O8-C9 108°; C3-O8-C9-C10 -64° | 1.7 |
| 3 | C1-C2-C3-C4 119°; C2-C3-C4-C5 177°; C3-C4-C5-C6 42°; C2-C3-O8-C9 70°; C3-O8-C9-C10 174° | 2.5 |
| 4 | C1-C2-C3-C4 122°; C2-C3-C4-C5 66°; C3-C4-C5-C6 98°; C2-C3-O8-C9 67°; C3-O8-C9-C10 171° | 2.5 |
| 5 | C1-C2-C3-C4 109°; C2-C3-C4-C5 -73°; C3-C4-C5-C6 161°; C2-C3-O8-C9 72°; C3-O8-C9-C10 -176° | 3.4 |

C=C[C@@H](CC(C)=O)OC/C=C/Oc1ccccc1:

| conformer | shape | relative energy (kJ/mol) |
| --- | --- | --- |
| 1 | C1-C2-C3-C4 118°; C2-C3-C4-C5 -177°; C3-C4-C5-C6 -115°; C2-C3-O8-C9 74°; C3-O8-C9-C10 179° | 0.0 |
| 2 | C1-C2-C3-C4 120°; C2-C3-C4-C5 -172°; C3-C4-C5-C6 -145°; C2-C3-O8-C9 76°; C3-O8-C9-C10 175° | 0.0 |
| 3 | C1-C2-C3-C4 120°; C2-C3-C4-C5 -173°; C3-C4-C5-C6 -147°; C2-C3-O8-C9 80°; C3-O8-C9-C10 -175° | 1.6 |
| 4 | C1-C2-C3-C4 108°; C2-C3-C4-C5 -74°; C3-C4-C5-C6 159°; C2-C3-O8-C9 69°; C3-O8-C9-C10 -179° | 2.8 |
| 5 | C1-C2-C3-C4 -106°; C2-C3-C4-C5 -66°; C3-C4-C5-C6 168°; C2-C3-O8-C9 79°; C3-O8-C9-C10 -179° | 3.6 |